Electron affinities of radicals (computed, isolated molecules, 298.15 K, from a machine-learned potential, ±1.8 kJ/mol)

radical	anion	electron affinity (kJ/mol)
[C]#CCC(C)N	[C-]#CCC(C)N	293
C#CCC(C)[NH]	C#CCC(C)[NH-]	103